# Proton affinities (calculated, gas phase, 298.15 K, ±0.02 eV)

## C=CC1CC(Cl)OC1=O

| ion formed | atom | proton affinity (eV) |
| --- | --- | --- |
| C=CC1CC(Cl)OC1=[OH+] | O | 8.469 |

## C=CC1CC(N(C)C)OC1=O

| ion formed | atom | proton affinity (eV) |
| --- | --- | --- |
| C=CC1CC([NH+](C)C)OC1=O | N | 9.507 |

## C=CC1CC(N)C(=O)O1

| ion formed | atom | proton affinity (eV) |
| --- | --- | --- |
| C=CC1CC([NH3+])C(=O)O1 | N | 9.202 |
| C=CC1CC(N)C(=[OH+])O1 | O | 8.975 |
| C=CC1CC(N)C(=O)[OH+]1 | O | 8.049 |

## C=CC1CC(NC(C)=O)OC1=O

| ion formed | atom | proton affinity (eV) |
| --- | --- | --- |
| C=CC1CC(NC(C)=[OH+])OC1=O | O | 9.161 |
| C=CC1CC(NC(C)=O)OC1=[OH+] | O | 9.120 |

## C=CC1CC(OC(C)=O)C(=O)O1

| ion formed | atom | proton affinity (eV) |
| --- | --- | --- |
| C=CC1CC(OC(C)=O)C(=[OH+])O1 | O | 9.034 |
| C=CC1CC(OC(C)=O)C(=O)[OH+]1 | O | 8.133 |
| C=CC1CC([OH+]C(C)=O)C(=O)O1 | O | 7.895 |

## C=CC1CC(OC(C)=O)OC1=O

| ion formed | atom | proton affinity (eV) |
| --- | --- | --- |
| C=CC1CC(OC(C)=O)OC1=[OH+] | O | 8.756 |
| C=CC1CC(OC(C)=[OH+])OC1=O | O | 8.558 |
| C=CC1CC(OC(C)=O)[OH+]C1=O | O | 8.060 |
| C=CC1CC([OH+]C(C)=O)OC1=O | O | 7.679 |

## C=CC1CC(OC)C(=O)O1

| ion formed | atom | proton affinity (eV) |
| --- | --- | --- |
| C=CC1CC(OC)C(=[OH+])O1 | O | 8.851 |
| C=CC1CC([OH+]C)C(=O)O1 | O | 8.344 |
| C=CC1CC(OC)C(=O)[OH+]1 | O | 8.059 |

## C=CC1CC(OC)OC1=O

| ion formed | atom | proton affinity (eV) |
| --- | --- | --- |
| C=CC1CC(OC)OC1=[OH+] | O | 8.857 |
| C=CC1CC([OH+]C)OC1=O | O | 8.240 |

## C=CC1CC(S(C)(=O)=O)C(=O)O1

| ion formed | atom | proton affinity (eV) |
| --- | --- | --- |
| C=CC1CC(S(C)(=O)=O)C(=[OH+])O1 | O | 8.717 |
| C=CC1CC(S(C)(=O)=[OH+])C(=O)O1 | O | 8.559 |
| C=CC1CC(S(C)(=O)=O)C(=O)[OH+]1 | O | 7.845 |

## C=CC1CC(S)C(=O)O1

| ion formed | atom | proton affinity (eV) |
| --- | --- | --- |
| C=CC1CC(S)C(=[OH+])O1 | O | 8.750 |
| C=CC1CC([SH2+])C(=O)O1 | S | 8.078 |
| C=CC1CC(S)C(=O)[OH+]1 | O | 7.959 |

## C=CC1CC(SC)C(=O)O1

| ion formed | atom | proton affinity (eV) |
| --- | --- | --- |
| C=CC1CC(SC)C(=[OH+])O1 | O | 8.770 |
| C=CC1CC([SH+]C)C(=O)O1 | S | 8.566 |
| C=CC1CC(SC)C(=O)[OH+]1 | O | 8.111 |

## C=CC1CC([N+](=O)[O-])C(=O)O1

| ion formed | atom | proton affinity (eV) |
| --- | --- | --- |
| C=CC1CC([N+](=O)[O-])C(=[OH+])O1 | O | 8.441 |
| C=CC1CC([N+](=O)[O-])C(=O)[OH+]1 | O | 7.551 |